Bonds broken and formed (calculated, gas phase, 298.15 K, bond dissociation enthalpies in kcal/mol, machine-learned potential, ±0.5 kcal/mol)

C=CC(C)(C)CCC + CCl -> CC + C=CC(C)(Cl)CCC: ΔH -3.7 kcal/mol
  broken: C-C in C=CC(C)(C)CCC 72.7, C-Cl in CCl 83.6
  formed: C-C in CC 90.0, C-Cl in C=CC(C)(Cl)CCC 70.0